**Acidities (calculated, gas phase, 298.15 K, from a machine-learned potential, ±0.02 eV)**

ON=CC1CCCNC1:

ion formed: atom; deprotonation enthalpy (eV)
[O-]N=CC1CCCNC1: O; 15.717
ON=CC1CCC[N-]C1: N; 16.677

ON=CC1CCCO1:

[O-]N=CC1CCCO1: O; 15.620

ON=CC1CCCOC1:

[O-]N=CC1CCCOC1: O; 15.600

ON=CC1CCN1:

[O-]N=CC1CCN1: O; 15.628

ON=CC1CCNCC1:

[O-]N=CC1CCNCC1: O; 15.765
ON=CC1CC[N-]CC1: N; 16.728

ON=CC1CCNCN1:

[O-]N=CC1CCNCN1: O; 15.474
ON=CC1CCNC[N-]1: N; 16.400
ON=CC1CC[N-]CN1: N; 16.570